Vibrations (computed, isolated molecules, harmonic):

CO[C@H](C=O)CCN, C5H11NO2:

Harmonic vibrations (cm^-1): 54, 83, 126, 150, 180, 221, 244, 260, 320, 343, 473, 520, 733, 794, 829, 866, 946, 972, 1008, 1049, 1105, 1110, 1175, 1185, 1188, 1249, 1267, 1319, 1336, 1392, 1398, 1413, 1424, 1473, 1484, 1499, 1518, 1522, 1662, 1790, 2897, 2971, 3006, 3011, 3034, 3089, 3092, 3105, 3148, 3508, 3596
Zero-point energy: 4.472 eV
Entropy at 298.15 K (vibrations below 60 cm^-1 counted as 60): 402.4 J/(mol K)
Rotational constants (GHz): 3.183, 1.269, 1.037

CO[C@H](C=O)C[N+](=O)[O-], C4H7NO4:

Harmonic vibrations (cm^-1): 33, 45, 82, 91, 177, 187, 239, 290, 397, 437, 542, 577, 619, 733, 858, 886, 950, 1066, 1083, 1128, 1180, 1192, 1223, 1268, 1283, 1360, 1380, 1410, 1423, 1470, 1485, 1506, 1514, 1621, 1782, 2949, 3012, 3031, 3081, 3107, 3158, 3179
Zero-point energy: 3.288 eV
Entropy at 298.15 K (vibrations below 60 cm^-1 counted as 60): 413.0 J/(mol K)
Rotational constants (GHz): 2.175, 1.198, 0.879

COC[C@H](C=O)C(C)=O, C6H10O3:

Harmonic vibrations (cm^-1): 58, 71, 88, 112, 132, 149, 214, 231, 291, 327, 337, 421, 554, 589, 632, 814, 903, 958, 972, 1009, 1066, 1125, 1134, 1174, 1182, 1193, 1241, 1244, 1279, 1332, 1401, 1414, 1427, 1476, 1483, 1484, 1501, 1513, 1527, 1759, 1785, 2946, 3000, 3005, 3044, 3045, 3061, 3081, 3118, 3147, 3167
Zero-point energy: 4.229 eV
Entropy at 298.15 K (vibrations below 60 cm^-1 counted as 60): 428.7 J/(mol K)
Rotational constants (GHz): 2.398, 1.036, 0.793

COC[C@H](C=O)CC(=O)O, C6H10O4:

Harmonic vibrations (cm^-1): 42, 46, 73, 92, 132, 158, 196, 224, 244, 332, 356, 468, 509, 590, 615, 666, 682, 837, 900, 923, 938, 966, 1068, 1104, 1153, 1161, 1182, 1188, 1217, 1244, 1260, 1290, 1338, 1362, 1413, 1422, 1443, 1465, 1483, 1501, 1513, 1533, 1785, 1810, 2923, 2982, 3000, 3032, 3044, 3059, 3075, 3121, 3147, 3772
Zero-point energy: 4.406 eV
Entropy at 298.15 K (vibrations below 60 cm^-1 counted as 60): 442.1 J/(mol K)
Rotational constants (GHz): 1.474, 0.928, 0.678

COC[C@H](C=O)CC(C)(C)C, C9H18O2:

Harmonic vibrations (cm^-1): 40, 55, 74, 97, 112, 136, 211, 221, 232, 248, 274, 288, 310, 312, 352, 361, 410, 422, 462, 554, 673, 761, 857, 898, 932, 948, 952, 960, 962, 999, 1030, 1045, 1085, 1115, 1132, 1171, 1187, 1203, 1228, 1247, 1263, 1291, 1304, 1322, 1378, 1395, 1402, 1404, 1412, 1422, 1431, 1480, 1483, 1488, 1492, 1494, 1500, 1511, 1515, 1516, 1524, 1527, 1775, 2960, 2979, 2999, 3018, 3021, 3022, 3023, 3028, 3057, 3065, 3077, 3092, 3098, 3102, 3104, 3106, 3113, 3145
Zero-point energy: 7.061 eV
Entropy at 298.15 K (vibrations below 60 cm^-1 counted as 60): 483.9 J/(mol K)
Rotational constants (GHz): 1.891, 0.565, 0.500

COC[C@H](C=O)CF, C5H9FO2:

Harmonic vibrations (cm^-1): 60, 80, 96, 146, 187, 198, 230, 291, 350, 444, 587, 663, 830, 903, 946, 968, 1065, 1092, 1110, 1168, 1180, 1194, 1230, 1253, 1275, 1328, 1348, 1414, 1419, 1442, 1482, 1501, 1512, 1519, 1529, 1781, 2927, 2983, 3002, 3030, 3044, 3061, 3093, 3148, 3154
Zero-point energy: 3.798 eV
Entropy at 298.15 K (vibrations below 60 cm^-1 counted as 60): 399.3 J/(mol K)
Rotational constants (GHz): 2.216, 1.576, 1.057